Acidities (computed, gas phase, 298.15 K, ±0.5 kcal/mol)

**N#CN1CCNC1**

ion formed,atom,deprotonation enthalpy (kcal/mol)
N#CN1CC[N-]C1,N,368.2

**[N-]=[N+]=NC(=O)CCO**

ion formed,atom,deprotonation enthalpy (kcal/mol)
[N-]=[N+]=NC(=O)[CH-]CO,C,350.0
[N-]=[N+]=NC(=O)CC[O-],O,367.8

**OCc1cccc2cc(Cl)[nH]c12**

ion formed,atom,deprotonation enthalpy (kcal/mol)
OCc1cccc2cc(Cl)[n-]c12,N,333.4

**C=CSC(C=C)C(N)=O**

ion formed,atom,deprotonation enthalpy (kcal/mol)
C=CS[C-](C=C)C(N)=O,C,343.8
C=CSC(C=C)C([NH-])=O,N,350.6

**NC(=O)CC(O)C(O)c1ccc(C(F)(F)F)cc1**

ion formed,atom,deprotonation enthalpy (kcal/mol)
NC(=O)CC([O-])C(O)c1ccc(C(F)(F)F)cc1,O,338.2
[NH-]C(=O)CC(O)C(O)c1ccc(C(F)(F)F)cc1,N,338.5
NC(=O)CC(O)C([O-])c1ccc(C(F)(F)F)cc1,O,342.2
NC(=O)[CH-]C(O)C(O)c1ccc(C(F)(F)F)cc1,C,352.7